Computed enthalpies of isomers of C6H9NO (isolated molecules, 298.15 K, ±1.5 kJ/mol):

isomer,relative enthalpy (kJ/mol)
C#CN1CCOCC1,60
CC(=O)CC1=C[C@H]1N,40
C#CCC/N=C/CO,37
CC#C[C@H](O)/C=C\N,20
C1=CN([C@H]2CO2)CC1,0